**Conformers, computed (gas phase, atoms numbered as in the SMILES, hydrogens last, ±0.4 kJ/mol)**

**CC(=O)N[C@@H](N)c1cc(C(F)(F)F)ccc1F**

conformer: shape, ΔE (kJ/mol)
- 1: C1-C2-N4-C5 178°; C2-N4-C5-N6 71°; N4-C5-N6-H23 49°; N4-C5-C7-C8 -119°; C8-C9-C10-F11 74°, 0.00
- 2: C1-C2-N4-C5 -177°; C2-N4-C5-N6 71°; N4-C5-N6-H23 -62°; N4-C5-C7-C8 -94°; C8-C9-C10-F11 149°, 0.45
- 3: C1-C2-N4-C5 -175°; C2-N4-C5-N6 -59°; N4-C5-N6-H23 -66°; N4-C5-C7-C8 -118°; C8-C9-C10-F11 -143°; hydrogen bond N6-H···O3 2.21 Å, 1.35
- 4: C1-C2-N4-C5 174°; C2-N4-C5-N6 145°; N4-C5-N6-H23 -58°; N4-C5-C7-C8 115°; C8-C9-C10-F11 150°, 4.13
- 5: C1-C2-N4-C5 177°; C2-N4-C5-N6 168°; N4-C5-N6-H23 164°; N4-C5-C7-C8 -53°; C8-C9-C10-F11 -149°, 6.18

**CC(=O)N[C@@H](N)c1ccccc1S**

- 1: C1-C2-N4-C5 -177°; C2-N4-C5-N6 69°; N4-C5-N6-H19 -65°; N4-C5-C7-C8 117°; C11-C12-S13-H25 152°, 0.00
- 2: C1-C2-N4-C5 175°; C2-N4-C5-N6 154°; N4-C5-N6-H19 -74°; N4-C5-C7-C8 -72°; C11-C12-S13-H25 137°, 5.12
- 3: C1-C2-N4-C5 -179°; C2-N4-C5-N6 73°; N4-C5-N6-H19 -177°; N4-C5-C7-C8 -105°; C11-C12-S13-H25 -16°, 8.53
- 4: C1-C2-N4-C5 171°; C2-N4-C5-N6 152°; N4-C5-N6-H19 177°; N4-C5-C7-C8 112°; C11-C12-S13-H25 -25°, 11.38
- 5: C1-C2-N4-C5 -16°; C2-N4-C5-N6 161°; N4-C5-N6-H19 -48°; N4-C5-C7-C8 -15°; C11-C12-S13-H25 -145°, 15.28

**CC(=O)N[C@@H](N)c1cncc(OCF)c1[C@H](C)C(C)(C)C**

- 1: C1-C2-N4-C5 174°; C2-N4-C5-N6 73°; N4-C5-N6-H27 62°; N4-C5-C7-C8 -55°; C10-C11-O12-C13 23°, 0.00
- 2: C1-C2-N4-C5 177°; C2-N4-C5-N6 69°; N4-C5-N6-H27 180°; N4-C5-C7-C8 111°; C10-C11-O12-C13 -28°, 10.28
- 3: C1-C2-N4-C5 174°; C2-N4-C5-N6 172°; N4-C5-N6-H27 -81°; N4-C5-C7-C8 -40°; C10-C11-O12-C13 25°, 10.73
- 4: C1-C2-N4-C5 178°; C2-N4-C5-N6 146°; N4-C5-N6-H27 -50°; N4-C5-C7-C8 -23°; C10-C11-O12-C13 -24°, 11.88
- 5: C1-C2-N4-C5 176°; C2-N4-C5-N6 158°; N4-C5-N6-H27 168°; N4-C5-C7-C8 114°; C10-C11-O12-C13 19°, 14.53